## Calculated enthalpies of isomers of C13H18O (isolated molecules, 298.15 K, machine-learned potential, ±1 kJ/mol)

isomer	ΔH relative to the lowest isomer listed (kJ/mol)
C=C[C@H](CC)C[C@H](C=C)c1ccco1	2.3
C=C[C@H](CC)C[C@@H](C=C)c1ccco1	0.0